Bonds broken and formed, computed (isolated molecules, 298.15 K, bond dissociation enthalpies in kcal/mol, ±0.6 kcal/mol)

COc1ccc(CC(OC)(OC)OC)cc1 + Cl (hydrogen chloride) → COc1ccc(CCl)cc1 + COC(OC)OC; broken C-C in COc1ccc(CC(OC)(OC)OC)cc1 74.8, Cl-H in Cl (hydrogen chloride) 103.0; formed C-Cl in COc1ccc(CCl)cc1 71.6, C-H in COC(OC)OC 96.5; ΔH 177.8 - 168.1 = 9.7 kcal/mol